# Electron affinities of radicals, computed (isolated molecules, 298.15 K, machine-learned potential, ±0.5 kcal/mol)

radical: anion; electron affinity (kcal/mol)
[CH2]C(=O)NC1COC(c2ccccc2)C1: [CH2-]C(=O)NC1COC(c2ccccc2)C1; 41.2
C[N]C1(C#N)CCSC1: C[N-]C1(C#N)CCSC1; 41.7
C#C[N]C1(P(C)C)CCCS1: C#C[N-]C1(P(C)C)CCCS1; 48.4
[C]#CNC1(P(C)C)CCCS1: [C-]#CNC1(P(C)C)CCCS1; 52.5
CC(=O)[N]C1COC(c2ccccc2)C1: CC(=O)[N-]C1COC(c2ccccc2)C1; 68.3